## Effects of one substituent, calculated (gas phase, 298.15 K, ±1.8 kJ/mol)

### Bond dissociation enthalpy

substituent	molecule	product	bond dissociation enthalpy (kJ/mol)
cyclopropyl	S=CCC1CC1	S=C[CH]C1CC1 + [H]	316
methyl	CCC=S	C[CH]C=S + [H]	325
2-thienyl	S=CCc1cccs1	S=C[CH]c1cccs1 + [H]	295
chloromethyl	S=CCCCl	S=C[CH]CCl + [H]	334
4-nitrophenyl	O=[N+]([O-])c1ccc(CC=S)cc1	O=[N+]([O-])c1ccc([CH]C=S)cc1 + [H]	311
4-methylphenyl	Cc1ccc(CC=S)cc1	Cc1ccc([CH]C=S)cc1 + [H]	305
dimethylamino	CN(C)CC=S	CN(C)[CH]C=S + [H]	273
4-aminophenyl	Nc1ccc(CC=S)cc1	Nc1ccc([CH]C=S)cc1 + [H]	300

substituent	molecule	product	bond dissociation enthalpy (kJ/mol)
H	NC(=S)NC1CC1	[NH2] + S=[C]NC1CC1	394
nitro	O=[N+]([O-])NC(=S)NC1CC1	[NH][N+](=O)[O-] + S=[C]NC1CC1	373
4-(trifluoromethyl)phenyl	FC(F)(F)c1ccc(NC(=S)NC2CC2)cc1	[NH]c1ccc(C(F)(F)F)cc1 + S=[C]NC1CC1	325
oxiranyl	S=C(NC1CC1)NC1CO1	S=[C]NC1CC1 + [NH]C1CO1	368
2-oxopropyl	CC(=O)CNC(=S)NC1CC1	CC(=O)C[NH] + S=[C]NC1CC1	395
trifluoromethyl	FC(F)(F)NC(=S)NC1CC1	[NH]C(F)(F)F + S=[C]NC1CC1	382

### Proton affinity

substituent	molecule	product	proton affinity (kJ/mol)
benzyl	CC(=O)COC(=O)CCc1ccccc1	CC(=O)C[OH+]C(=O)CCc1ccccc1	815
4-(trifluoromethyl)phenyl	CC(=O)COC(=O)Cc1ccc(C(F)(F)F)cc1	CC(=O)C[OH+]C(=O)Cc1ccc(C(F)(F)F)cc1	792
tert-butyl	CC(=O)COC(=O)CC(C)(C)C	CC(=O)C[OH+]C(=O)CC(C)(C)C	799
vinyl	C=CCC(=O)OCC(C)=O	C=CCC(=O)[OH+]CC(C)=O	791
methyl	CCC(=O)OCC(C)=O	CCC(=O)[OH+]CC(C)=O	793
methylthio	CSCC(=O)OCC(C)=O	CSCC(=O)[OH+]CC(C)=O	797
ethyl	CCCC(=O)OCC(C)=O	CCCC(=O)[OH+]CC(C)=O	795
hydroxy	CC(=O)COC(=O)CO	CC(=O)C[OH+]C(=O)CO	782